Bond dissociation enthalpy by substituent (calculated, isolated molecules, 298.15 K, ±0.02 eV):

{"substituent": "methylthio", "molecule": "CSc1ccc(S)cc1", "product": "CSc1c[c]c(S)cc1 + [H]", "bond_dissociation_enthalpy_ev": 4.858}
{"substituent": "mercapto", "molecule": "Sc1ccc(S)cc1", "product": "Sc1[c]cc(S)cc1 + [H]", "bond_dissociation_enthalpy_ev": 4.896}
{"substituent": "bromo", "molecule": "Sc1ccc(Br)cc1", "product": "Sc1[c]cc(Br)cc1 + [H]", "bond_dissociation_enthalpy_ev": 4.896}
{"substituent": "carbamoyl", "molecule": "NC(=O)c1ccc(S)cc1", "product": "NC(=O)c1c[c]c(S)cc1 + [H]", "bond_dissociation_enthalpy_ev": 4.900}
{"substituent": "amino", "molecule": "Nc1ccc(S)cc1", "product": "Nc1c[c]c(S)cc1 + [H]", "bond_dissociation_enthalpy_ev": 4.907}

{"substituent": "cyclopropyl", "molecule": "Cc1ccc(C2CC2)o1", "product": "Cc1c[c]c(C2CC2)o1 + [H]", "bond_dissociation_enthalpy_ev": 5.185}
{"substituent": "formyl", "molecule": "Cc1ccc(C=O)o1", "product": "Cc1c[c]c(C=O)o1 + [H]", "bond_dissociation_enthalpy_ev": 5.219}
{"substituent": "amino", "molecule": "Cc1ccc(N)o1", "product": "Cc1c[c]c(N)o1 + [H]", "bond_dissociation_enthalpy_ev": 5.220}
{"substituent": "methoxycarbonyl", "molecule": "COC(=O)c1ccc(C)o1", "product": "COC(=O)c1[c]cc(C)o1 + [H]", "bond_dissociation_enthalpy_ev": 5.225}
{"substituent": "methylsulfonyl", "molecule": "Cc1ccc(S(C)(=O)=O)o1", "product": "Cc1c[c]c(S(C)(=O)=O)o1 + [H]", "bond_dissociation_enthalpy_ev": 5.270}